Electron affinities of radicals, calculated (gas phase, 298.15 K, machine-learned potential, ±0.5 kcal/mol)

| radical | anion | electron affinity (kcal/mol) |
| --- | --- | --- |
| [CH2]C(=O)NCC(=O)OCC1CC1 | [CH2-]C(=O)NCC(=O)OCC1CC1 | 41.0 |
| CC(=O)[N]CC(=O)OCC1CC1 | CC(=O)[N-]CC(=O)OCC1CC1 | 69.2 |
| CC(=O)N[CH]C(=O)OCC1CC1 | CC(=O)N[CH-]C(=O)OCC1CC1 | 39.0 |